# Computed isomers (gas phase, 298.15 K)

## C11H14ClN5O3 (±1.3 kJ/mol)

isomer: ΔH relative to the lowest isomer listed (kJ/mol)
COC[C@H](c1ncc(NO)nn1)[C@H](C)c1nc(Cl)co1: 0.0
COC[C@H](c1ncc(NO)nn1)[C@@H](C)c1nc(Cl)co1: 1.9

## C14H26BrN5O3 (±1.4 kJ/mol)

NC(=O)[C@H]1N[C@H](CC(=O)[C@H]2CCC[C@@H](N)C[C@]2(N)Br)C[C@@H]1NO: 0.0
NC(=O)[C@H]1N[C@H](CC(=O)[C@H]2CCC[C@@H](N)C[C@@]2(N)Br)C[C@@H]1NO: 22.0
NC(=O)[C@H]1N[C@H](CC(=O)[C@H]2CCC[C@@H](N)C[C@@]2(N)Br)C[C@H]1NO: 24.6
NC(=O)[C@H]1N[C@H](CC(=O)[C@H]2CCC[C@@H](N)C[C@]2(N)Br)C[C@H]1NO: 6.3

## C19H32O2S (±1.3 kJ/mol)

O=C(OC1CCCCCCC1)[C@]12CCCCCC[C@H]1CCS2: 2.8
O=C(OC1CCCCCCC1)[C@]12CCCCCC[C@@H]1CCS2: 0.0

## C12H12S (±2 kJ/mol)

C#CC/C=C/c1cccc(SC)c1: 140.4
C#C[C@H]1CCC=C[C@@H]1c1cccs1: 136.5
S[C@@H]1C=C[C@@H](c2ccccc2)C=C1: 0.0

## C10H13NSi (±2 kJ/mol)

[SiH3]/C=C(/c1ccncc1)C1CC1: 132.2
Nc1ccc(C2=C[C@H]([SiH3])C2)cc1: 95.2
N#C[C@H](C[SiH3])Cc1ccccc1: 0.0

## C6H9NO (±1.5 kJ/mol)

C=NC(=O)CC1CC1: 61.5
C=C/C=C/C=N/CO: 73.5
C#C/C=N/CCOC: 213.6
C=CC[C@H]1CC(=O)N1: 0.0
C/N=C/C=C/[C@H]1CO1: 141.5
CC(=O)C1=C[C@H](N)C1: 62.5
O=C1NC[C@H]1C1CC1: 32.9
C=CC[C@H](C=C)N=O: 259.3

## C11H11BN2O4 (±3 kJ/mol)

Cc1ccc(B(O)OC(=O)Oc2cc[nH]c2)nc1: 0.0
ONc1cccc(Oc2ncccc2B(O)O)c1: 123.4

## C6H8N2OS (±1.9 kJ/mol)

C#CC[C@](N)(C#N)[S@@](C)=O: 353.2
C[S@](=O)c1ncccc1N: 143.9
c1nc2c([nH]1)SCCCO2: 130.4
CSc1c[nH]c(C(C)=O)n1: 68.0
CCc1nc(C(N)=O)cs1: 0.0
CSN1C[C@H](C#N)CC1=O: 107.9
CSc1cncc(O)c1N: 74.8
Nc1cc(S)cc(CO)n1: 58.3